Conformers, calculated (isolated molecules, atoms numbered as in the SMILES, hydrogens last, ±0.4 kJ/mol)

C/N=C(/C[N+](=O)[O-])OC:

conformer	shape	relative energy (kJ/mol)
1	N2-C3-C4-N5 114°; C3-C4-N5-O6 161°; N2-C3-O8-C9 -176°	0.0
2	N2-C3-C4-N5 -109°; C3-C4-N5-O6 -171°; N2-C3-O8-C9 179°	0.1
3	N2-C3-C4-N5 -122°; C3-C4-N5-O6 -157°; N2-C3-O8-C9 54°	3.8

CC(=O)C[C@@H](C(=O)NCC#N)C(C)C:

conformer	shape	relative energy (kJ/mol)
1	C1-C2-C4-C5 -169°; C2-C4-C5-C6 65°; C4-C5-C6-O7 65°; C5-C6-N8-C9 173°; C6-N8-C9-C10 140°	0.0
2	C1-C2-C4-C5 178°; C2-C4-C5-C6 -75°; C4-C5-C6-O7 -100°; C5-C6-N8-C9 -166°; C6-N8-C9-C10 81°; hydrogen bond N8-H···O3 1.96 Å	3.2
3	C1-C2-C4-C5 -172°; C2-C4-C5-C6 64°; C4-C5-C6-O7 36°; C5-C6-N8-C9 179°; C6-N8-C9-C10 124°	3.8

C#CC[C@@H]1C=C([N+](=O)[O-])C1:

conformer	shape	relative energy (kJ/mol)
1	C2-C3-C4-C5 -69°; C5-C6-N7-O8 -1°	0.0
2	C2-C3-C4-C5 50°; C5-C6-N7-O8 179°	0.5

CC(=O)Oc1csc(Br)n1:

conformer	shape	relative energy (kJ/mol)
1	C1-C2-O4-C5 180°; C2-O4-C5-C6 1°	0.0
2	C1-C2-O4-C5 173°; C2-O4-C5-C6 108°	4.2
3	C1-C2-O4-C5 -8°; C2-O4-C5-C6 122°	17.0

FC(F)[C@@H]1N[C@H]1C1CCC1:

conformer	shape	relative energy (kJ/mol)
1	F1-C2-C4-N5 -81°; N5-C6-C7-C8 -68°	0.0
2	F1-C2-C4-N5 -89°; N5-C6-C7-C8 41°	2.6
3	F1-C2-C4-N5 37°; N5-C6-C7-C8 -91°	3.0
4	F1-C2-C4-N5 -89°; N5-C6-C7-C8 54°	4.1
5	F1-C2-C4-N5 157°; N5-C6-C7-C8 38°	6.1

C#C[C@@H]1CC[C@@H](SC)[C@@H](P(C)C)[C@H](Oc2n[nH]cc2/C=N/O)C1:

conformer	shape	relative energy (kJ/mol)
1	C5-C6-S7-C8 76°; C6-C9-P10-C11 -55°; C9-C13-O14-C15 152°; C13-O14-C15-N16 7°; C18-C19-C20-N21 4°	0.0
2	C5-C6-S7-C8 -164°; C6-C9-P10-C11 -62°; C9-C13-O14-C15 77°; C13-O14-C15-N16 15°; C18-C19-C20-N21 -175°	5.1
3	C5-C6-S7-C8 -160°; C6-C9-P10-C11 -62°; C9-C13-O14-C15 153°; C13-O14-C15-N16 -1°; C18-C19-C20-N21 -1°	6.0
4	C5-C6-S7-C8 -80°; C6-C9-P10-C11 -68°; C9-C13-O14-C15 153°; C13-O14-C15-N16 -3°; C18-C19-C20-N21 1°	7.3
5	C5-C6-S7-C8 -70°; C6-C9-P10-C11 24°; C9-C13-O14-C15 152°; C13-O14-C15-N16 4°; C18-C19-C20-N21 1°	16.0